One bond to hydrogen stretched or pressed: computed positions (Å) and forces (eV/Å, ±0.009); atoms in the order of the SMILES, hydrogens last

molecule	bond	relaxed length (Å)	length (Å)	force on H, away from its neighbour (eV/Å)	energy above the relaxed shape (eV)
C#C/C=C(/C1CC1)P(C)C	C3–H12	1.082	0.996	3.834	0.152
C=C/C=C(\Br)C=O	C2–H10	1.081	0.995	3.903	0.155
NNC(=O)NS	N1–H8	1.015	1.217	-4.603	0.579
C=C[C@H](OC/C=C/CC(C)=O)SC	C2–H16	1.082	0.996	3.883	0.155
CS[C@@H]1C=C[C@@H](CN)C=C1	C1–H11	1.089	0.959	6.361	0.362
ClC/C=C/C=C\C=C\Br	C3–H12	1.084	0.997	3.824	0.152

# C#C/C=C(/C1CC1)P(C)C

{"atoms": ["C", "C", "C", "C", "C", "C", "C", "P", "C", "C", "H", "H", "H", "H", "H", "H", "H", "H", "H", "H", "H", "H", "H"],
 "positions": [[-3.161, 1.971, 1.12], [-2.011, 1.607, 1.191], [-0.648, 1.203, 1.288], [-0.155, 0.083, 0.722], [1.285, -0.266, 0.839], [2.247, 0.171, -0.24], [2.337, 0.759, 1.141], [-1.298, -1.034, -0.187], [-1.467, -0.07, -1.748], [-0.145, -2.333, -0.789], [-4.175, 2.276, 1.059], [-0.047, 1.805, 1.807], [1.477, -1.256, 1.233], [1.849, 0.807, -1.017], [3.008, -0.525, -0.557], [2.036, 1.789, 1.259], [3.162, 0.455, 1.766], [-2.046, -0.658, -2.459], [-0.497, 0.167, -2.186], [-2.006, 0.853, -1.541], [-0.7, -2.952, -1.495], [0.736, -1.929, -1.286], [0.166, -2.974, 0.034]],
 "forces": [[-0.005, 0.003, 0.0], [-0.049, -0.045, -0.033], [-2.202, -2.181, -1.895], [-0.04, -0.107, -0.078], [-0.049, -0.016, 0.017], [-0.024, 0.025, -0.013], [0.012, 0.026, -0.003], [0.021, 0.009, 0.008], [0.004, 0.01, 0.014], [-0.017, 0.004, -0.028], [-0.01, 0.004, 0.0], [2.335, 2.304, 1.985], [-0.001, 0.007, -0.01], [0.003, -0.005, 0.009], [0.018, -0.012, 0.001], [-0.01, -0.002, 0.006], [0.005, -0.002, 0.011], [-0.013, -0.004, -0.012], [0.007, 0.0, 0.0], [0.001, -0.011, -0.003], [0.015, 0.007, 0.015], [-0.008, -0.009, 0.002], [0.007, -0.006, 0.007]]}

# C=C/C=C(\Br)C=O

{"atoms": ["C", "C", "C", "C", "Br", "C", "O", "H", "H", "H", "H", "H"],
 "positions": [[2.37, 0.584, 0.182], [1.199, 0.13, 0.651], [0.02, 0.056, -0.18], [-1.203, -0.372, 0.183], [-1.619, -0.975, 1.909], [-2.3, -0.386, -0.801], [-3.428, -0.752, -0.584], [2.474, 0.911, -0.844], [3.244, 0.634, 0.812], [1.117, -0.169, 1.596], [0.123, 0.377, -1.212], [-1.992, -0.018, -1.796]],
 "forces": [[-0.025, 0.019, -0.126], [0.317, 1.127, -3.533], [-0.013, 0.016, -0.094], [0.018, 0.002, -0.005], [0.015, 0.001, 0.008], [0.027, 0.016, -0.026], [-0.027, -0.008, 0.008], [0.011, -0.003, 0.029], [0.013, -0.001, 0.021], [-0.321, -1.17, 3.71], [-0.014, 0.003, -0.007], [-0.002, -0.005, 0.014]]}

# NNC(=O)NS

{"atoms": ["N", "N", "C", "O", "N", "S", "H", "H", "H", "H", "H"],
 "positions": [[1.271, -1.224, -1.148], [0.631, -0.144, -0.513], [-0.445, -0.398, 0.285], [-0.757, -1.51, 0.66], [-1.183, 0.713, 0.67], [-0.851, 2.314, 0.295], [1.914, -1.628, -0.48], [0.43, -2.079, -1.354], [0.662, 0.723, -1.02], [-1.897, 0.506, 1.346], [0.084, 2.583, 1.225]],
 "forces": [[-2.915, -2.694, -1.114], [0.003, -0.295, 0.052], [0.016, 0.028, 0.045], [-0.03, 0.013, -0.015], [-0.018, 0.019, 0.012], [0.0, -0.024, -0.003], [-0.209, -0.219, 0.074], [3.184, 3.176, 1.012], [-0.034, -0.01, -0.063], [0.001, 0.008, -0.005], [0.001, 0.001, 0.003]]}

# C=C[C@H](OC/C=C/CC(C)=O)SC

{"atoms": ["C", "C", "C", "O", "C", "C", "C", "C", "C", "C", "O", "S", "C", "H", "H", "H", "H", "H", "H", "H", "H", "H", "H", "H", "H", "H", "H", "H", "H"],
 "positions": [[-0.178, -3.042, 0.668], [-0.242, -2.359, -0.472], [-0.908, -1.03, -0.622], [-1.367, -0.589, 0.63], [-1.62, 0.8, 0.682], [-0.377, 1.62, 0.873], [0.831, 1.119, 1.122], [2.068, 1.952, 1.294], [3.023, 1.682, 0.141], [2.766, 2.443, -1.132], [3.921, 0.877, 0.246], [-2.241, -1.107, -1.871], [-3.295, -2.341, -1.091], [0.315, -4.003, 0.705], [-0.607, -2.65, 1.579], [0.151, -2.724, -1.311], [-0.203, -0.311, -1.054], [-2.149, 1.118, -0.223], [-2.298, 0.953, 1.522], [-0.514, 2.695, 0.809], [0.958, 0.044, 1.189], [1.803, 3.011, 1.318], [2.583, 1.683, 2.215], [3.034, 3.49, -0.978], [1.707, 2.413, -1.386], [3.363, 2.033, -1.941], [-4.196, -2.406, -1.696], [-3.557, -2.025, -0.084], [-2.805, -3.311, -1.06]],
 "forces": [[-0.035, 0.038, 0.103], [-1.495, 1.39, 3.101], [-0.028, 0.007, 0.102], [0.004, -0.01, -0.019], [-0.005, 0.04, -0.004], [-0.043, -0.001, -0.018], [0.028, -0.021, 0.013], [0.012, 0.015, 0.001], [0.013, -0.044, 0.027], [0.025, 0.009, -0.019], [-0.027, 0.027, -0.011], [0.015, 0.001, -0.008], [-0.004, 0.004, 0.02], [0.001, 0.002, -0.008], [0.008, -0.021, -0.008], [1.543, -1.43, -3.264], [-0.003, 0.005, -0.003], [0.004, -0.008, 0.011], [0.006, -0.001, -0.006], [0.002, 0.008, 0.003], [0.001, 0.002, -0.005], [-0.001, -0.01, 0.002], [-0.002, 0.006, -0.005], [-0.007, -0.002, -0.001], [-0.01, 0.0, 0.002], [-0.002, 0.0, 0.005], [-0.002, 0.0, -0.002], [0.007, -0.008, -0.012], [-0.004, 0.001, 0.001]]}

# CS[C@@H]1C=C[C@@H](CN)C=C1

{"atoms": ["C", "S", "C", "C", "C", "C", "C", "N", "C", "C", "H", "H", "H", "H", "H", "H", "H", "H", "H", "H", "H", "H", "H"],
 "positions": [[1.757, -1.61, -2.029], [2.279, -2.126, -0.387], [1.16, -1.098, 0.641], [-0.266, -1.467, 0.386], [-1.168, -0.605, -0.087], [-0.898, 0.847, -0.325], [-1.841, 1.716, 0.539], [-1.703, 1.56, 1.977], [0.53, 1.207, -0.052], [1.439, 0.353, 0.422], [0.834, -1.822, -2.177], [2.372, -2.164, -2.733], [1.918, -0.543, -2.171], [1.453, -1.392, 1.652], [-0.533, -2.502, 0.558], [-2.179, -0.95, -0.277], [-1.132, 1.088, -1.37], [-1.673, 2.766, 0.293], [-2.874, 1.488, 0.269], [-1.865, 0.594, 2.234], [-0.75, 1.765, 2.253], [0.811, 2.242, -0.216], [2.451, 0.683, 0.618]],
 "forces": [[5.867, 1.451, 0.862], [0.047, -0.011, 0.059], [0.017, -0.008, -0.025], [0.015, 0.001, 0.008], [-0.024, 0.008, -0.008], [0.012, 0.003, 0.004], [-0.019, -0.002, -0.003], [0.026, -0.008, 0.008], [-0.014, 0.009, 0.005], [-0.017, -0.03, 0.0], [-6.124, -1.454, -0.923], [0.099, 0.03, 0.005], [0.106, -0.014, 0.012], [0.001, -0.005, 0.009], [0.001, 0.002, -0.004], [0.003, 0.001, 0.0], [-0.005, -0.003, 0.003], [0.004, 0.01, -0.009], [0.011, -0.003, -0.005], [0.0, 0.009, 0.001], [-0.025, -0.002, 0.003], [0.002, 0.008, -0.003], [0.016, 0.008, 0.003]]}

# ClC/C=C/C=C\C=C\Br

{"atoms": ["Cl", "C", "C", "C", "C", "C", "C", "C", "Br", "H", "H", "H", "H", "H", "H", "H", "H"],
 "positions": [[-3.414, 1.489, -2.462], [-2.988, 0.94, -0.804], [-1.973, -0.143, -0.858], [-0.753, -0.027, -0.313], [0.23, -1.088, -0.355], [1.465, -1.052, 0.19], [2.031, 0.056, 0.934], [3.266, -0.008, 1.441], [4.03, 1.395, 2.425], [-3.92, 0.604, -0.36], [-2.62, 1.809, -0.269], [-2.233, -0.982, -1.33], [-0.493, 0.902, 0.181], [-0.065, -1.99, -0.878], [2.099, -1.922, 0.075], [1.444, 0.951, 1.091], [3.915, -0.863, 1.33]],
 "forces": [[0.002, 0.001, -0.009], [0.051, 0.036, 0.045], [0.959, 3.096, 1.721], [0.001, 0.119, 0.059], [0.046, -0.008, 0.01], [-0.042, 0.022, -0.007], [-0.029, -0.017, -0.013], [0.019, 0.002, 0.017], [0.0, 0.004, -0.009], [-0.012, -0.002, 0.0], [-0.013, 0.005, 0.004], [-1.004, -3.219, -1.804], [0.014, -0.007, 0.002], [-0.003, -0.015, -0.01], [0.006, -0.012, -0.003], [0.001, -0.002, -0.003], [0.004, -0.003, 0.002]]}